# Conformers (computed, isolated molecules, atoms numbered as in the SMILES, hydrogens last, ±0.1 kcal/mol)

## CC(C)[C@@H]1CCCC[C@]2(C)CCN[C@@H]12

| conformer | shape | ΔE (kcal/mol) |
| --- | --- | --- |
| 1 | C1-C2-C4-C5 58° | 0.00 |
| 2 | C1-C2-C4-C5 65° | 1.29 |
| 3 | C1-C2-C4-C5 83° | 3.03 |
| 4 | C1-C2-C4-C5 -20° | 3.25 |
| 5 | C1-C2-C4-C5 -148° | 3.61 |

## CC(C)[C@@H]1CCCC[C@]2(C)CCN[C@H]12

| conformer | shape | ΔE (kcal/mol) |
| --- | --- | --- |
| 1 | C1-C2-C4-C5 -164° | 0.00 |
| 2 | C1-C2-C4-C5 59° | 0.47 |
| 3 | C1-C2-C4-C5 -75° | 1.20 |
| 4 | C1-C2-C4-C5 165° | 2.73 |
| 5 | C1-C2-C4-C5 58° | 3.83 |

## CC(C)[C@@H]1CCCC[C@@]2(N)CCNC[C@@H]12

| conformer | shape | ΔE (kcal/mol) |
| --- | --- | --- |
| 1 | C1-C2-C4-C5 -70°; C8-C9-N10-H32 -51°; C8 on C9 axial; N10 on C9 equatorial; C4 on C15 equatorial | 0.00 |
| 2 | C1-C2-C4-C5 68°; C8-C9-N10-H32 -57°; C8 on C9 axial; N10 on C9 equatorial; C4 on C15 equatorial | 0.48 |
| 3 | C1-C2-C4-C5 -164°; C8-C9-N10-H32 172°; C8 on C9 axial; N10 on C9 equatorial; C4 on C15 equatorial | 1.55 |
| 4 | C1-C2-C4-C5 -70°; C8-C9-N10-H32 62° | 2.26 |

## CC(C)[C@@H]1CCCC[C@@H]2CC[C@@](F)(C(=O)c3cc(NN)sn3)C[C@@H]21

| conformer | shape | ΔE (kcal/mol) |
| --- | --- | --- |
| 1 | C1-C2-C4-C5 174°; C11-C12-C14-O15 12°; C12-C14-C16-C17 169°; C17-C18-N19-N20 20°; C18-N19-N20-H48 35°; C8 on C9 axial; F13 on C12 equatorial; C14 on C12 axial; C4 on C24 equatorial | 0.00 |
| 2 | C1-C2-C4-C5 52°; C11-C12-C14-O15 114°; C12-C14-C16-C17 -169°; C17-C18-N19-N20 162°; C18-N19-N20-H48 83°; C8 on C9 axial; F13 on C12 equatorial; C14 on C12 axial; C4 on C24 equatorial | 2.60 |
| 3 | C1-C2-C4-C5 -86°; C11-C12-C14-O15 -2°; C12-C14-C16-C17 42°; C17-C18-N19-N20 163°; C18-N19-N20-H48 82°; C8 on C9 axial; F13 on C12 equatorial; C14 on C12 axial; C4 on C24 equatorial | 2.73 |
| 4 | C1-C2-C4-C5 176°; C11-C12-C14-O15 117°; C12-C14-C16-C17 -29°; C17-C18-N19-N20 20°; C18-N19-N20-H48 36°; C8 on C9 axial; F13 on C12 equatorial; C14 on C12 axial; C4 on C24 equatorial | 3.07 |
| 5 | C1-C2-C4-C5 179°; C11-C12-C14-O15 103°; C12-C14-C16-C17 3°; C17-C18-N19-N20 19°; C18-N19-N20-H48 -148°; C8 on C9 axial; F13 on C12 equatorial; C14 on C12 axial; C4 on C24 equatorial | 4.74 |

## CC(C)[C@@H]1CCCC[C@@H]2CC[C@@](F)(C(=O)c3cc(NN)sn3)C[C@H]21

| conformer | shape | ΔE (kcal/mol) |
| --- | --- | --- |
| 1 | C1-C2-C4-C5 61°; C11-C12-C14-O15 108°; C12-C14-C16-C17 -170°; C17-C18-N19-N20 166°; C18-N19-N20-H48 -94°; C8 on C9 equatorial; F13 on C12 axial; C14 on C12 equatorial; C4 on C24 equatorial | 0.00 |
| 2 | C1-C2-C4-C5 61°; C11-C12-C14-O15 104°; C12-C14-C16-C17 -165°; C17-C18-N19-N20 -19°; C18-N19-N20-H48 81°; C8 on C9 equatorial; F13 on C12 axial; C14 on C12 equatorial; C4 on C24 equatorial | 0.25 |
| 3 | C1-C2-C4-C5 -135°; C11-C12-C14-O15 18°; C12-C14-C16-C17 166°; C17-C18-N19-N20 163°; C18-N19-N20-H48 82°; C8 on C9 equatorial; F13 on C12 axial; C14 on C12 equatorial; C4 on C24 equatorial | 3.02 |
| 4 | C1-C2-C4-C5 68°; C11-C12-C14-O15 88°; C12-C14-C16-C17 13°; C17-C18-N19-N20 -20°; C18-N19-N20-H48 82°; C8 on C9 equatorial; F13 on C12 axial; C14 on C12 equatorial; C4 on C24 equatorial | 4.16 |
| 5 | C1-C2-C4-C5 -56°; C11-C12-C14-O15 105°; C12-C14-C16-C17 -167°; C17-C18-N19-N20 163°; C18-N19-N20-H48 82° | 4.74 |

## CC(C)[C@@H]1CCCC[C@@H]2CC[C@](F)(C(=O)c3cc(NN)sn3)C[C@H]21

| conformer | shape | ΔE (kcal/mol) |
| --- | --- | --- |
| 1 | C1-C2-C4-C5 -167°; C11-C12-C14-O15 -6°; C12-C14-C16-C17 -176°; C17-C18-N19-N20 162°; C18-N19-N20-H48 82°; C8 on C9 equatorial; F13 on C12 equatorial; C14 on C12 axial; C4 on C24 equatorial | 0.00 |
| 2 | C1-C2-C4-C5 -64°; C11-C12-C14-O15 -8°; C12-C14-C16-C17 -174°; C17-C18-N19-N20 19°; C18-N19-N20-H48 37°; C8 on C9 equatorial; F13 on C12 equatorial; C14 on C12 axial; C4 on C24 equatorial | 0.08 |
| 3 | C1-C2-C4-C5 -75°; C11-C12-C14-O15 -1°; C12-C14-C16-C17 180°; C17-C18-N19-N20 -162°; C18-N19-N20-H48 37°; C8 on C9 equatorial; F13 on C12 equatorial; C14 on C12 axial; C4 on C24 equatorial | 0.51 |
| 4 | C1-C2-C4-C5 -70°; C11-C12-C14-O15 115°; C12-C14-C16-C17 -179°; C17-C18-N19-N20 -163°; C18-N19-N20-H48 38° | 3.78 |
| 5 | C1-C2-C4-C5 73°; C11-C12-C14-O15 116°; C12-C14-C16-C17 -180°; C17-C18-N19-N20 -18°; C18-N19-N20-H48 80° | 6.01 |